Effects of one substituent, calculated (gas phase, 298.15 K, machine-learned potential, ±2 kJ/mol):

Bond dissociation enthalpy

substituent    molecule                  product                           bond dissociation enthalpy (kJ/mol)
phenyl         N#Cc1ccc(-c2ccccc2)[nH]1  N#Cc1c[c]c(-c2ccccc2)[nH]1 + [H]  501.7
ethyl          CCc1ccc(C#N)[nH]1         CCc1[c]cc(C#N)[nH]1 + [H]         502.0
hydroxymethyl  N#Cc1ccc(CO)[nH]1         N#Cc1c[c]c(CO)[nH]1 + [H]         502.4
H              N#Cc1ccc[nH]1             N#Cc1c[c]c[nH]1 + [H]             502.7
amino          N#Cc1ccc(N)[nH]1          N#Cc1c[c]c(N)[nH]1 + [H]          503.7

substituent       molecule             product                     bond dissociation enthalpy (kJ/mol)
tert-butyl        CC(C)(C)CC(C=O)CCO   CC(C)(C)C[CH]CCO + [CH]=O   338.8
trifluoromethoxy  O=CC(CCO)COC(F)(F)F  [CH]=O + OCC[CH]COC(F)(F)F  339.7
cyclopropyl       O=CC(CCO)CC1CC1      [CH]=O + OCC[CH]CC1CC1      346.1
cyclobutyl        O=CC(CCO)CC1CCC1     [CH]=O + OCC[CH]CC1CCC1     347.0
hydroxy           O=CC(CO)CCO          [CH]=O + OC[CH]CCO          349.2

Exchange of bromine for chlorine with Cl

substituent     molecule        product              reaction enthalpy (kJ/mol)
methyl          CCCC(C)Br       CCCC(C)Cl + Br       7.6
2-hydroxyethyl  CCCC(Br)CCO     CCCC(Cl)CCO + Br     8.7
H               CCCCBr          CCCCCl + Br          9.1
isopropenyl     C=C(C)C(Br)CCC  C=C(C)C(Cl)CCC + Br  9.9
dimethylamino   CCCC(Br)N(C)C   CCCC(Cl)N(C)C + Br   13.2